**Bonds broken and formed, computed (isolated molecules, 298.15 K, bond dissociation enthalpies in kJ/mol, ±2 kJ/mol)**

N#Cc1ccc(NC(N)=S)cc1 + ammonia (N) → NC(=S)Nc1ccc(N)cc1 + hydrogen cyanide (C#N): ΔH 39.4 kJ/mol
  broken: C-C in N#Cc1ccc(NC(N)=S)cc1 558.1, N-H in ammonia (N) 448.6
  formed: C-N in NC(=S)Nc1ccc(N)cc1 439.0, C-H in hydrogen cyanide (C#N) 528.3

[O-][N+]#CCc1ccccc1 + hydrogen fluoride (F) → fluorobenzene (Fc1ccccc1) + CC#[N+][O-]: ΔH 37.7 kJ/mol
  broken: C-C in [O-][N+]#CCc1ccccc1 370.0, F-H in hydrogen fluoride (F) 570.3
  formed: C-F in fluorobenzene (Fc1ccccc1) 529.5, C-H in CC#[N+][O-] 373.1

CC(F)CCC1CC1 + hydrogen sulfide (S) → CC(S)CCC1CC1 + hydrogen fluoride (F): ΔH -17.3 kJ/mol
  broken: C-F in CC(F)CCC1CC1 482.5, S-H in hydrogen sulfide (S) 380.5
  formed: C-S in CC(S)CCC1CC1 310.0, F-H in hydrogen fluoride (F) 570.3